**Geometry, calculated (isolated molecules, Å, at the energy minimum)**

32
C16H16
C -1.05 0.34 -2.01
H -1.53 0.84 -2.86
H 2.53 4.36 1.08
C 0.23 -3.01 0.76
H 0.42 -2.65 -1.35
C -1.72 -1.04 -1.84
C -1.68 -2.02 1.83
C 1.25 2.95 2.08
H 0.01 1.35 2.80
C 2.04 2.71 -0.18
C 0.58 1.74 1.96
C 0.62 1.02 0.78
H -1.24 0.95 -1.13
H -0.20 -3.19 2.85
C 1.34 1.50 -0.32
H 1.14 -3.60 0.81
H 1.22 3.51 3.00
H -2.81 -0.91 -1.87
C -0.17 -2.48 -0.46
C -2.08 -1.49 0.61
H 0.67 -0.26 -3.23
C 1.99 3.43 1.00
H -2.98 -0.89 0.55
H 2.42 0.67 -2.01
C 0.41 0.25 -2.30
H -1.45 -1.67 -2.69
H 2.62 3.08 -1.02
H 0.12 0.07 0.71
H -2.27 -1.84 2.71
C 1.43 0.76 -1.60
C -0.51 -2.78 1.91
C -1.33 -1.70 -0.55
SMILES: C(=C/c1ccccc1)/CCc1ccccc1

19
C6H6N2O4S
O 0.28 -1.43 1.96
S -0.37 1.60 1.49
H -1.44 2.80 -0.21
C 0.38 -0.97 0.72
O 0.68 2.56 1.61
C 0.87 -1.28 -1.57
H -2.55 1.63 0.60
C 0.80 -1.82 -0.30
N 0.56 -0.02 -1.90
H 1.32 -1.60 -3.69
C 0.10 0.35 0.32
O -0.82 0.88 2.66
O 1.61 -3.28 -2.61
N 0.18 0.79 -0.93
H -2.07 3.14 1.44
H 1.05 -2.85 -0.11
H -0.11 -0.73 2.52
C 1.30 -2.12 -2.73
C -1.76 2.37 0.74
SMILES: CS(=O)(=O)c1nnc(C=O)cc1O

14
C4H7NO2
H -2.05 -2.55 1.26
H -2.44 -0.87 0.80
O 0.97 -0.63 -0.98
H 1.42 1.85 0.62
C -1.66 -1.55 1.15
O -0.63 -1.64 0.17
H 1.07 0.98 -2.25
H 0.25 2.44 -0.55
C 0.72 1.55 -0.15
C -0.02 -0.49 -0.09
H 2.49 0.73 -1.22
H -1.26 -1.18 2.09
N -0.28 0.64 0.42
C 1.41 0.72 -1.25
SMILES: COC1=NCCO1

25
C7H13N3OSi
H 1.20 -1.13 2.95
C 1.56 -0.18 2.56
N -1.66 -0.00 -2.91
C 0.87 -2.75 -1.12
H -1.97 1.09 1.10
H -1.70 -0.22 2.25
H 1.20 2.79 1.27
H 2.57 -0.35 2.17
H -2.81 0.95 -4.02
H 0.47 2.44 -0.29
H 1.32 -3.72 -1.26
H 2.10 1.87 0.06
H -0.39 -2.32 -2.91
H 1.62 0.54 3.38
C -1.08 0.11 -1.78
C 1.11 2.03 0.49
H -1.28 1.44 2.67
O -2.43 1.14 -3.16
C 0.03 -2.09 -1.95
C 0.43 -0.89 -0.11
C -1.29 0.71 1.86
Si 0.45 0.45 1.22
N 1.12 -2.01 0.02
N -0.26 -0.90 -1.31
H -1.20 0.98 -1.15
SMILES: C[Si](C)(C)c1nccn1/C=N/O

23
C9H11F2P
H -0.35 -0.67 1.11
H 2.01 0.32 2.95
H -3.11 -1.95 -1.33
F 3.43 -0.76 2.09
C -2.08 -1.68 -1.13
C 2.50 0.77 -0.02
C -0.17 0.37 -0.78
H -1.81 -2.01 -0.13
C 0.71 1.06 -1.61
F 1.42 -1.52 2.53
C 2.03 1.26 -1.23
P -1.90 0.14 -1.34
C 2.11 -0.41 2.15
H 0.35 1.44 -2.55
H -3.88 0.53 -0.00
C 0.30 -0.12 0.44
H 3.53 0.91 0.27
H -2.50 0.17 1.06
H -1.45 -2.19 -1.85
C 1.63 0.08 0.82
H 2.71 1.79 -1.89
C -2.81 0.70 0.15
H -2.66 1.76 0.30
SMILES: CP(C)c1cccc(C(F)F)c1

22
C6H10O5S
C 0.83 -0.24 1.62
O 1.96 -1.06 1.71
H -2.04 -0.01 -0.70
O 2.28 1.15 0.34
O 0.09 1.68 0.43
H 0.68 2.31 -1.44
C -2.03 -0.79 -1.45
C -0.18 -2.09 0.10
H 1.09 3.42 -0.11
H -2.72 -1.59 -1.19
H -0.92 -2.88 0.23
C -0.39 -1.02 1.14
H -2.27 -0.39 -2.43
H 0.55 0.18 2.59
C 0.34 2.74 -0.51
S -0.37 -1.46 -1.60
C 1.15 0.94 0.70
O 0.54 -0.30 -1.74
H -0.61 3.25 -0.63
H 2.66 -0.58 1.25
O -1.49 -0.77 1.57
H 0.83 -2.50 0.13
SMILES: COC(=O)[C@H](O)C(=O)C[S@@](C)=O